Computed reaction energies (gas phase, 298.15 K, ±3 kJ/mol)

| reaction | type | heat of reaction (kJ/mol) | ΔG (kJ/mol) |
| --- | --- | --- | --- |
| CS(=O)(=O)CC(F)=S + methane (C) -> CC(F)=S + dimethyl sulfone (CS(C)(=O)=O) | exchange of groups with methane | -11.7 | -19.7 |
| CS(=O)(=O)CC(F)=S + chlorine (ClCl) -> O=S(=O)(CCl)CC(F)=S + hydrogen chloride (Cl) | chlorination of a saturated carbon | -94.6 | -91.3 |
| CS(=O)CC(=S)S(C)=O + chlorine (ClCl) -> CS(=O)C(=S)C(Cl)S(C)=O + hydrogen chloride (Cl) | chlorination of a saturated carbon | -101.6 | -99.5 |
| CS(=O)CC(=S)S(C)=O + chlorine (ClCl) -> CS(=O)C(=S)CS(=O)CCl + hydrogen chloride (Cl) | chlorination of a saturated carbon | -104.3 | -99.9 |
| CSC(=S)CC=O + hydroxylamine (NO) -> CSC(=S)CC=NO + water (O) | oxime formation | -57.4 | -49.8 |
| CSC(=S)CC=O + chlorine (ClCl) -> O=CCC(=S)SCCl + hydrogen chloride (Cl) | chlorination of a saturated carbon | -95.1 | -92.1 |
| CSC(=S)CP(C)C + chlorine (ClCl) -> CP(C)CC(=S)SCCl + hydrogen chloride (Cl) | chlorination of a saturated carbon | -104.7 | -101.3 |
| CSC(=S)CP(C)C + hydrogen peroxide (OO) -> CP(C)CC(=S)S(C)=O + water (O) | oxidation of the sulfur atom with hydrogen peroxide | -183.5 | -177.7 |
| CSCC=S + chlorine (ClCl) -> CSC(Cl)C=S + hydrogen chloride (Cl) | chlorination of a saturated carbon | -109.6 | -107.4 |
| CSCC=S + methane (C) -> C=S + CCSC | exchange of groups with methane | 39.2 | 33.4 |
| FC(F)(F)CC=S + chlorine (ClCl) -> FC(F)(F)C(Cl)C=S + hydrogen chloride (Cl) | chlorination of a saturated carbon | -97.2 | -94.1 |
| FC(F)(F)CC=S + methane (C) -> CCC=S + fluoroform (FC(F)F) | exchange of groups with methane | 27.9 | 21.0 |
| N#CC(=S)CCC(=O)O + chlorine (ClCl) -> N#CC(=S)CC(Cl)C(=O)O + hydrogen chloride (Cl) | chlorination of a saturated carbon | -92.0 | -90.4 |
| N#CC(=S)CCC(=O)O + water (O) -> NC(=O)C(=S)CCC(=O)O | addition of water to the C≡N bond | -90.7 | -44.3 |
| N#CCC(=S)CC1CO1 + methane (C) -> acetonitrile (CC#N) + CC(=S)CC1CO1 | exchange of groups with methane | -4.5 | -10.6 |
| N#CCC(=S)CC1CO1 + methane (C) -> CCC#N + S=CCC1CO1 | exchange of groups with methane | 23.5 | 12.6 |